## Conformers, computed (gas phase, atoms numbered as in the SMILES, hydrogens last, ±0.1 kcal/mol)

### C#CCS(=O)(=O)c1cccc2ccnnc12

| conformer | shape | relative energy (kcal/mol) |
| --- | --- | --- |
| 1 | C2-C3-S4-O5 62°; C3-S4-C7-C8 127° | 0.00 |
| 2 | C2-C3-S4-O5 69°; C3-S4-C7-C8 125° | 2.30 |
| 3 | C2-C3-S4-O5 176°; C3-S4-C7-C8 102° | 5.44 |

### C=C(C)C[C@@](O)(C#N)[Si](C)(C)C

| conformer | shape | relative energy (kcal/mol) |
| --- | --- | --- |
| 1 | C1-C2-C4-C5 90°; C2-C4-C5-O6 -56°; C4-C5-O6-H20 45°; C4-C5-Si9-C10 61° | 0.00 |
| 2 | C1-C2-C4-C5 -22°; C2-C4-C5-O6 -54°; C4-C5-O6-H20 48°; C4-C5-Si9-C10 60° | 1.99 |
| 3 | C1-C2-C4-C5 118°; C2-C4-C5-O6 67°; C4-C5-O6-H20 63°; C4-C5-Si9-C10 -168° | 2.82 |
| 4 | C1-C2-C4-C5 -104°; C2-C4-C5-O6 -68°; C4-C5-O6-H20 178°; C4-C5-Si9-C10 -69° | 3.40 |